Calculated tautomers (isolated molecules, 298.15 K, machine-learned potential, ±1.6 kJ/mol):

tautomer A: tautomer B, ΔH (A to B) (kJ/mol), ΔG (A to B) (kJ/mol)
CN=C(O)CCC(=O)O: CNC(=O)CCC(=O)O, -55, -58
CNC(O)=CC=C(O)O: CNC(=O)CCC(=O)O, -185, -187
CNC(O)=CCC(=O)O: CNC(=O)CCC(=O)O, -93, -97
CNC(=O)CC=C(O)O: CNC(=O)CCC(=O)O, -84, -86
C=C(O)c1nnsn1: CC(=O)c1nnsn1, -25, -29
N=C(O)CNCCN: NCCNCC(N)=O, -52, -54
NCCNC=C(N)O: NCCNCC(N)=O, -92, -92
NC=CC1CC1: N=CCC1CC1, -2, -2